Electron affinities of radicals (calculated, isolated molecules, 298.15 K, ±0.5 kcal/mol)

radical: anion | electron affinity (kcal/mol)
C=CN1CCC([O])C1: C=CN1CCC([O-])C1 | 52.4
COC(=O)c1ccc2c(c1)[N]C(CN)=N2: COC(=O)c1ccc2nc(CN)[n-]c2c1 | 81.3
O=C1[CH]C(S)CN1O: O=C1[CH-]C(S)CN1O | 53.9
O=C1CC([S])CN1O: O=C1CC([S-])CN1O | 63.3
[O]N1CC(S)CC1=O: O=C1CC(S)CN1[O-] | 42.6
[O]c1ccc2cccnc2c1: [O-]c1ccc2cccnc2c1 | 60.7
[CH2]C(=O)OCC=CN: [CH2-]C(=O)OCC=CN | 39.7
CC(=O)OCC=C[NH]: CC(=O)OCC=C[NH-] | 39.0
[O]C(=O)CCC(F)Cl: O=C([O-])CCC(F)Cl | 88.2
O=C(O)[CH]CC(F)Cl: O=C(O)[CH-]CC(F)Cl | 51.7
COc1nncnc1N(C)C1(C=O)CC[N]C1: COc1nncnc1N(C)C1(C=O)CC[N-]C1 | 37.3
CC(C)[CH]C(=O)OCCO: CC(C)[CH-]C(=O)OCCO | 49.8
CC(C)CC(=O)OCC[O]: CC(C)CC(=O)OCC[O-] | 52.1
CCC([NH])CCc1ccccc1: CCC([NH-])CCc1ccccc1 | 27.2